**Conformers, computed (gas phase, atoms numbered as in the SMILES, hydrogens last, machine-learned potential, ±0.4 kJ/mol)**

S[C@H](Br)Cc1ccccc1

conformer: shape | ΔE (kJ/mol)
1: H11-S1-C2-Br3 72°; S1-C2-C4-C5 58°; C2-C4-C5-C6 89° | 0.00
2: H11-S1-C2-Br3 179°; S1-C2-C4-C5 -67°; C2-C4-C5-C6 103° | 1.13
3: H11-S1-C2-Br3 -58°; S1-C2-C4-C5 -172°; C2-C4-C5-C6 -101° | 1.46
4: H11-S1-C2-Br3 -59°; S1-C2-C4-C5 -67°; C2-C4-C5-C6 -79° | 1.89
5: H11-S1-C2-Br3 -69°; S1-C2-C4-C5 57°; C2-C4-C5-C6 -88° | 3.71

S[C@H](Br)Cc1ccncc1

1: H11-S1-C2-Br3 70°; S1-C2-C4-C5 59°; C2-C4-C5-C6 -91° | 0.00
2: H11-S1-C2-Br3 -58°; S1-C2-C4-C5 -172°; C2-C4-C5-C6 77° | 1.09
3: H11-S1-C2-Br3 -59°; S1-C2-C4-C5 -65°; C2-C4-C5-C6 -75° | 1.81
4: H11-S1-C2-Br3 -178°; S1-C2-C4-C5 -67°; C2-C4-C5-C6 -75° | 1.99
5: H11-S1-C2-Br3 63°; S1-C2-C4-C5 -67°; C2-C4-C5-C6 -79° | 2.26

SC[C@H](Br)Oc1ccccc1

1: H12-S1-C2-C3 -62°; S1-C2-C3-Br4 -172°; C2-C3-O5-C6 -163°; C3-O5-C6-C7 -7° | 0.00
2: H12-S1-C2-C3 66°; S1-C2-C3-Br4 -70°; C2-C3-O5-C6 -164°; C3-O5-C6-C7 176° | 3.70
3: H12-S1-C2-C3 83°; S1-C2-C3-Br4 -172°; C2-C3-O5-C6 -161°; C3-O5-C6-C7 -10° | 5.61
4: H12-S1-C2-C3 -83°; S1-C2-C3-Br4 -68°; C2-C3-O5-C6 -163°; C3-O5-C6-C7 -5° | 10.54
5: H12-S1-C2-C3 -71°; S1-C2-C3-Br4 -174°; C2-C3-O5-C6 41°; C3-O5-C6-C7 38° | 12.61

[SiH3][C@H](Br)C[C@H]1CO1

1: Si1-C2-C4-C5 54°; C2-C4-C5-C6 -142° | 0.00
2: Si1-C2-C4-C5 -68°; C2-C4-C5-C6 -137° | 3.33
3: Si1-C2-C4-C5 -65°; C2-C4-C5-C6 96° | 5.45
4: Si1-C2-C4-C5 57°; C2-C4-C5-C6 100° | 5.50
5: Si1-C2-C4-C5 -177°; C2-C4-C5-C6 -161° | 9.04